## Proton affinities, computed (isolated molecules, 298.15 K, ±0.6 kcal/mol)

### CC(=O)Nc1cccc(C=CCCl)c1

ion formed: atom, proton affinity (kcal/mol)
CC(=[OH+])Nc1cccc(C=CCCl)c1: O, 213.0

### NCCC(O)CBr

[NH3+]CCC(O)CBr: N, 225.6

### COC(=O)c1ccc(SCC(F)F)c(C(N)=O)c1S(N)(=O)=O

COC(=O)c1ccc(SCC(F)F)c(C(N)=[OH+])c1S(N)(=O)=O: O, 215.2
COC(=[OH+])c1ccc(SCC(F)F)c(C(N)=O)c1S(N)(=O)=O: O, 209.8
COC(=O)c1ccc([SH+]CC(F)F)c(C(N)=O)c1S(N)(=O)=O: S, 199.5

### CC(C)(C)CNC(=O)CC(=O)O

CC(C)(C)CNC(=[OH+])CC(=O)O: O, 218.5

### O=CCNC(=O)c1cccc(CO)c1

O=CCNC(=[OH+])c1cccc(CO)c1: O, 219.0
O=CCNC(=O)c1cccc(C[OH2+])c1: O, 196.3

### C#CC1CC(=O)N(CN)C1

C#CC1CC(=[OH+])N(CN)C1: O, 221.9
C#CC1CC(=O)N(C[NH3+])C1: N, 221.0